Geometry (calculated, gas phase, Å, at the energy minimum):

**COP(=O)(CCCCF)OC, C6H14FO3P**

25
COP(=O)(CCCCF)OC C6H14FO3P
H -0.41 -0.24 3.43
C 2.69 -1.31 -1.17
H -2.56 -0.98 2.58
H 0.58 2.10 -0.04
C 0.20 0.98 1.78
H -1.61 0.87 -2.73
H -1.06 1.47 0.08
C -0.80 0.23 -3.07
C -0.56 -0.21 2.35
H -0.53 0.48 -4.09
P 0.42 -0.12 -0.79
H -0.11 1.88 2.31
H -1.10 -0.81 -3.00
H 2.22 -2.26 -0.94
O 0.38 0.45 -2.27
H 1.26 0.84 1.97
H -0.18 -1.15 1.94
O 1.98 -0.24 -0.53
C -2.04 -0.19 2.06
H 2.72 -1.15 -2.24
H 3.70 -1.28 -0.76
O -0.35 -1.35 -0.63
F -2.59 1.03 2.48
H -2.24 -0.28 0.99
C -0.01 1.24 0.28

Rotational constants (GHz): 1.492, 0.582, 0.500

**COP(=O)(OC)OCCCCOC(C)=O, C8H17O6P**

32
COP(=O)(OC)OCCCCOC(C)=O C8H17O6P
O -0.85 0.93 0.55
C 1.89 -0.89 -1.35
H 1.25 3.08 -1.73
P -1.11 -0.33 1.45
H 1.74 -0.33 3.42
C -1.31 0.94 -0.82
H -1.05 -0.01 -1.29
H 1.24 1.84 -0.49
H -2.39 1.05 -0.82
H -4.16 -0.69 3.05
H 2.61 1.24 -2.46
H 1.31 -1.55 2.20
C -0.64 2.11 -1.51
C 1.25 -0.50 2.47
H 1.18 1.36 -3.51
C 1.47 -2.32 -1.25
H 2.25 -2.89 -0.76
O -2.51 -0.01 2.09
H -3.15 -1.97 2.32
C -3.14 -1.03 2.87
O -0.12 -0.11 2.65
H 1.25 -2.73 -2.23
O 2.73 -0.35 -0.68
H 1.72 0.10 1.69
C 0.88 2.08 -1.49
H -1.01 2.15 -2.54
C 1.52 1.15 -2.50
H -0.98 3.02 -1.01
H -2.62 -1.16 3.82
H 0.56 -2.36 -0.64
O 1.18 -0.24 -2.30
O -1.01 -1.62 0.78

Rotational constants (GHz): 0.822, 0.376, 0.320

**COP(=O)(OC)OCCCCS, C6H15O4PS**

27
COP(=O)(OC)OCCCCS C6H15O4PS
H -0.96 2.99 -1.26
H 0.73 0.14 2.81
C -1.45 -3.41 -0.23
H -0.67 -3.40 -0.99
H 0.96 -1.41 3.64
H 1.09 1.39 0.34
C -1.50 1.10 -0.49
C 0.83 2.11 -0.44
S 3.06 1.06 -1.72
O -1.76 -2.06 0.16
O -1.27 0.29 0.68
P -0.58 -1.11 0.55
H -0.95 2.90 0.49
C -0.67 2.36 -0.42
H -2.57 1.32 -0.50
O -0.28 -1.50 2.04
C 1.34 1.60 -1.78
H -1.12 -3.98 0.63
H 2.81 -0.07 -1.05
O 0.58 -1.16 -0.35
H 1.36 3.04 -0.19
H 1.29 2.38 -2.53
C 0.87 -0.93 2.67
H -2.36 -3.83 -0.63
H -1.27 0.51 -1.38
H 1.76 -1.12 2.07
H 0.75 0.76 -2.13

Rotational constants (GHz): 0.973, 0.436, 0.402

**CP(C)(=O)CCCCC1CC1, C9H19OP**

30
CP(C)(=O)CCCCC1CC1 C9H19OP
H 1.09 1.38 -2.00
H -0.34 0.80 -1.17
H -1.27 2.77 2.16
H -1.29 -1.67 -3.44
H -0.46 -0.91 3.59
H 0.62 -3.30 -3.48
C 1.24 1.50 0.13
C -1.03 -0.00 3.41
C 0.44 -2.75 -2.57
H 2.33 1.59 0.09
H -1.66 2.36 0.48
H -0.67 0.80 4.05
C -0.71 -1.78 -2.54
H -2.77 1.90 1.78
H -2.08 -0.20 3.63
C 1.23 -0.64 -1.29
H 1.20 1.39 2.29
O -1.43 -0.61 0.76
H 0.87 -1.22 -0.44
C 0.87 0.79 1.44
H 2.32 -0.67 -1.26
H 0.64 -3.31 -1.66
H 1.06 -0.84 -3.47
C 0.71 -1.28 -2.54
C 0.75 0.80 -1.14
H 1.38 -0.18 1.51
H -1.25 -1.67 -1.62
H 0.84 2.51 0.15
P -0.89 0.43 1.66
C -1.72 2.02 1.51

Rotational constants (GHz): 1.585, 0.523, 0.465

**CS(=O)(=O)CCCCBr, C5H11BrO2S**

20
CS(=O)(=O)CCCCBr C5H11BrO2S
C -0.26 0.83 1.75
H 1.40 1.50 0.52
H 1.13 -1.09 -2.74
O -0.31 -2.45 0.15
Br -0.11 3.48 0.59
C 0.75 1.87 1.31
H -0.82 1.21 2.61
O 1.67 -0.97 0.01
H -1.95 1.22 0.48
C -0.66 0.00 -0.67
H 1.35 -2.75 -2.15
H 1.35 2.22 2.14
H -0.08 0.80 -1.12
H -0.27 -2.20 -2.63
H -1.85 -0.44 1.06
H -1.46 -0.29 -1.35
S 0.41 -1.41 -0.52
C -1.26 0.40 0.68
H 0.32 -0.03 2.09
C 0.67 -1.90 -2.19

Rotational constants (GHz): 2.312, 0.402, 0.392

**CS(=O)(=O)CCCCC(=O)OO, C6H12O5S**

24
CS(=O)(=O)CCCCC(=O)OO C6H12O5S
H 0.35 0.87 0.85
H -1.17 -1.11 -1.40
C 0.47 0.28 -1.25
O -2.31 0.30 0.54
H 3.53 -2.16 1.07
H 0.18 0.73 -2.20
C -0.10 -1.13 -1.18
H 1.56 0.25 -1.22
H -0.51 -1.34 0.93
H -1.45 3.70 0.61
C 0.07 -1.85 0.16
H -3.00 2.97 1.10
C -1.93 2.81 1.03
C 1.50 -1.88 0.59
H -0.30 -2.87 0.07
H -1.52 2.55 2.00
O -2.15 1.86 -1.38
O 2.13 -0.97 1.09
S -1.72 1.45 -0.08
H 0.37 -1.72 -1.97
O 3.45 -3.07 0.72
O 2.06 -3.08 0.34
H 0.47 2.22 -0.29
C 0.04 1.23 -0.13

Rotational constants (GHz): 2.077, 0.363, 0.354